## Enthalpies of isomers (calculated, gas phase, 298.15 K)

### C12H12F3NO (±0.012 eV)

isomer: ΔH relative to the lowest isomer listed (eV)
- CC(=O)N[C@H]1C[C@H]1c1ccc(C(F)(F)F)cc1: 0.013
- CC(=O)N[C@H]1C[C@@H]1c1ccc(C(F)(F)F)cc1: 0.000

### C14H19N (±0.03 eV)

- C/N=C(\CCc1ccccc1)C1CCC1: 1.481
- c1ccc([C@H]2CCC[C@@H](C3CC3)N2)cc1: 0.930
- C=C[C@H]1CCC[C@@H](Cc2ccccc2)N1: 0.660
- Cc1ccc([C@H](C#N)CC(C)(C)C)cc1: 0.096
- CC(C)(C)[C@H](C#N)CCc1ccccc1: 0.040
- Cc1ccc(C[C@H](C#N)C(C)(C)C)cc1: 0.000

### C10H12N2O3S (±0.011 eV)

- CS(=O)(=O)C/C=C\c1ccncc1C(N)=O: 0.034
- CS(=O)(=O)C/C=C/c1ccncc1C(N)=O: 0.000

### C12H21N (±0.01 eV)

- C1CC[C@H]2[C@H](C1)CC[C@@H]1NCC[C@@H]21: 0.372
- C1CC[C@H]2[C@H](C1)CC[C@@H]1NCC[C@H]21: 0.137
- C1CC[C@H]2[C@H](C1)CC[C@H]1NCC[C@@H]21: 0.027
- C1CC[C@H]2[C@H](C1)CC[C@H]1NCC[C@H]21: 0.000